Calculated positions (Å), relaxed molecules. Atoms in the order of the SMILES, hydrogens last

atom x y z
C1 -1.124 -3.445 -0.813
C2 -0.423 -2.361 -0.455
C3 0.839 -1.957 -1.154
C4 -0.886 -1.522 0.653
C5 -0.265 -0.435 1.060
C6 0.350 0.655 1.439
C7 0.096 2.032 0.872
C8 1.391 2.590 0.285
C9 -1.019 2.039 -0.162
H10 -0.802 -4.077 -1.628
H11 -2.033 -3.718 -0.295
H12 1.673 -1.925 -0.453
H13 0.742 -0.956 -1.576
H14 1.078 -2.653 -1.955
H15 -1.796 -1.827 1.160
H16 1.117 0.579 2.204
H17 -0.198 2.674 1.708
H18 1.245 3.611 -0.067
H19 2.192 2.596 1.023
H20 1.713 1.980 -0.559
H21 -1.947 1.649 0.251
H22 -1.196 3.053 -0.519
H23 -0.748 1.419 -1.018

Bonds of each atom but hydrogen, with their lengths:
C1: C2 1.340, H10 1.080, H11 1.081
C2: C1 1.340, C3 1.498, C4 1.465
C3: C2 1.498, H12 1.090, H13 1.091, H14 1.088
C4: C2 1.465, C5 1.316, H15 1.085
C5: C4 1.316, C6 1.308
C6: C5 1.308, C7 1.511, H16 1.086
C7: C6 1.511, C8 1.527, C9 1.521, H17 1.094
C8: C7 1.527, H18 1.090, H19 1.089, H20 1.090
C9: C7 1.521, H21 1.088, H22 1.089, H23 1.091

Double bonds: C1=C2, C4=C5, C5=C6

SMILES: C=C(C)C=C=CC(C)C

atom x y z
C1 -0.392 -1.751 -0.639
C2 0.277 -0.424 -0.991
C3 -0.061 -0.073 -2.439
C4 1.792 -0.570 -0.861
C5 -0.222 0.734 -0.111
C6 -0.106 0.547 1.404
N7 -1.306 -0.088 1.963
C8 0.083 1.924 2.048
O9 1.093 2.561 1.923
O10 -0.977 2.363 2.731
H11 -0.048 -2.534 -1.316
H12 -1.478 -1.687 -0.738
H13 -0.151 -2.069 0.377
H14 0.402 0.872 -2.727
H15 0.301 -0.846 -3.117
H16 -1.139 0.022 -2.578
H17 2.091 -0.858 0.147
H18 2.295 0.365 -1.107
H19 2.153 -1.341 -1.544
H20 0.346 1.624 -0.387
H21 -1.272 0.943 -0.342
H22 0.804 -0.010 1.634
H23 -1.078 -0.700 2.734
H24 -1.781 -0.643 1.268
H25 -1.627 1.635 2.673

Bonds of each atom but hydrogen, with their lengths:
C1: C2 1.527, H11 1.091, H12 1.092, H13 1.092
C2: C1 1.527, C3 1.528, C4 1.528, C5 1.538
C3: C2 1.528, H14 1.091, H15 1.090, H16 1.091
C4: C2 1.528, H17 1.090, H18 1.090, H19 1.091
C5: C2 1.538, C6 1.531, H20 1.091, H21 1.095
C6: C5 1.531, N7 1.468, C8 1.532, H22 1.091
N7: C6 1.468, H23 1.010, H24 1.008
C8: C6 1.532, O9 1.201, O10 1.335
O9: C8 1.201
O10: C8 1.335, H25 0.978

Double bond: C8=O9

C6 [C@H]: H22, N7, C8 anticlockwise seen from C5

SMILES: CC(C)(C)C[C@H](N)C(=O)O

atom x y z
C1 1.923 -1.258 1.049
C2 0.544 -0.722 1.298
O3 0.285 0.071 2.178
C4 -0.530 -1.252 0.371
N5 -1.448 -0.607 -0.227
C6 -1.529 0.841 -0.099
C7 -1.050 1.453 -1.419
C8 0.369 1.161 -1.622
N9 1.488 0.886 -1.723
H10 2.601 -0.906 1.820
H11 1.909 -2.348 1.029
H12 2.260 -0.914 0.070
H13 -0.478 -2.322 0.174
H14 -2.579 1.096 0.031
H15 -0.961 1.248 0.734
H16 -1.190 2.533 -1.407
H17 -1.613 1.037 -2.253

Bonds of each atom but hydrogen, with their lengths:
C1: C2 1.500, H10 1.085, H11 1.090, H12 1.091
C2: C1 1.500, O3 1.213, C4 1.514
O3: C2 1.213
C4: C2 1.514, N5 1.271, H13 1.089
N5: C4 1.271, C6 1.456
C6: N5 1.456, C7 1.532, H14 1.088, H15 1.087
C7: C6 1.532, C8 1.463, H16 1.089, H17 1.089
C8: C7 1.463, N9 1.157
N9: C8 1.157

Double bonds: C2=O3, C4=N5
Triple bond: C8#N9

C4=N5 Z: C2 and C6 on the same side

SMILES: CC(=O)/C=N\CCC#N